**Conformers, computed (gas phase, atoms numbered as in the SMILES, hydrogens last, ±0.4 kJ/mol)**

**C[C@@H](c1ccccn1)c1ccc(OC(F)(F)F)c2c1NCCCN2**

conformer: shape | relative energy (kJ/mol)
- 1: C1-C2-C3-C4 66°; C1-C2-C9-C10 -18°; C11-C12-O13-C14 85°; C12-O13-C14-F15 -64°; hydrogen bond N20-H···N8 2.22 Å | 0.00
- 2: C1-C2-C3-C4 73°; C1-C2-C9-C10 -6°; C11-C12-O13-C14 76°; C12-O13-C14-F15 -67° | 0.70
- 3: C1-C2-C3-C4 64°; C1-C2-C9-C10 -20°; C11-C12-O13-C14 -2°; C12-O13-C14-F15 -60°; hydrogen bond N20-H···N8 2.20 Å | 5.77
- 4: C1-C2-C3-C4 -135°; C1-C2-C9-C10 -49°; C11-C12-O13-C14 -82°; C12-O13-C14-F15 63° | 14.91

**OB(O)[C@H]1CC[C@@H](CF)CC1**

- 1: H12-O1-B2-O3 -1°; O1-B2-O3-H13 -179°; O1-B2-C4-C5 24°; C6-C7-C8-F9 -176°; B2 on C4 axial; C8 on C7 equatorial | 0.00
- 2: H12-O1-B2-O3 -179°; O1-B2-O3-H13 0°; O1-B2-C4-C5 -152°; C6-C7-C8-F9 63°; B2 on C4 axial; C8 on C7 equatorial | 1.80
- 3: H12-O1-B2-O3 -1°; O1-B2-O3-H13 1°; O1-B2-C4-C5 30°; C6-C7-C8-F9 -61°; B2 on C4 axial; C8 on C7 equatorial | 11.41

**O=C[C@@H](CC1CC1)[N+](=O)[O-]**

- 1: O1-C2-C3-C4 66°; C2-C3-C4-C5 -178°; C3-C4-C5-C6 -157°; C2-C3-N8-O9 122° | 0.00
- 2: O1-C2-C3-C4 76°; C2-C3-C4-C5 -179°; C3-C4-C5-C6 80°; C2-C3-N8-O9 121° | 1.36
- 3: O1-C2-C3-C4 26°; C2-C3-C4-C5 66°; C3-C4-C5-C6 86°; C2-C3-N8-O9 159° | 2.77
- 4: O1-C2-C3-C4 51°; C2-C3-C4-C5 66°; C3-C4-C5-C6 -84°; C2-C3-N8-O9 152° | 4.13
- 5: O1-C2-C3-C4 106°; C2-C3-C4-C5 -64°; C3-C4-C5-C6 89°; C2-C3-N8-O9 124° | 5.94

**C=CCC(=N)OCO**

- 1: C1-C2-C3-C4 -110°; C2-C3-C4-N5 18°; C3-C4-O6-C7 179°; C4-O6-C7-O8 66°; O6-C7-O8-H17 -71°; hydrogen bond O8-H···N5 2.13 Å | 0.00
- 2: C1-C2-C3-C4 0°; C2-C3-C4-N5 97°; C3-C4-O6-C7 179°; C4-O6-C7-O8 -66°; O6-C7-O8-H17 72°; hydrogen bond O8-H···N5 2.12 Å | 5.72
- 3: C1-C2-C3-C4 115°; C2-C3-C4-N5 104°; C3-C4-O6-C7 174°; C4-O6-C7-O8 68°; O6-C7-O8-H17 -71°; hydrogen bond O8-H···N5 2.12 Å | 6.07
- 4: C1-C2-C3-C4 119°; C2-C3-C4-N5 103°; C3-C4-O6-C7 -179°; C4-O6-C7-O8 -67°; O6-C7-O8-H17 71°; hydrogen bond O8-H···N5 2.13 Å | 6.61
- 5: C1-C2-C3-C4 112°; C2-C3-C4-N5 -14°; C3-C4-O6-C7 178°; C4-O6-C7-O8 179°; O6-C7-O8-H17 69° | 18.83

**N[C@@H]1CCC[C@@H](S)O1**

- 1: H9-N1-C2-C3 -179°; C5-C6-S7-H19 -174°; N1 on C2 equatorial; S7 on C6 axial | 0.00
- 2: H9-N1-C2-C3 -180°; C5-C6-S7-H19 40°; N1 on C2 equatorial; S7 on C6 axial | 3.84
- 3: H9-N1-C2-C3 -179°; C5-C6-S7-H19 -29°; N1 on C2 equatorial; S7 on C6 axial | 8.33
- 4: H9-N1-C2-C3 -57°; C5-C6-S7-H19 -171°; N1 on C2 equatorial; S7 on C6 axial | 15.84
- 5: H9-N1-C2-C3 42°; C5-C6-S7-H19 -174°; N1 on C2 equatorial; S7 on C6 axial | 16.93

**N[C@@H]1CCC[C@H](S)O1**

- 1: H9-N1-C2-C3 60°; C5-C6-S7-H19 -54°; N1 on C2 equatorial; S7 on C6 equatorial | 0.00
- 2: H9-N1-C2-C3 59°; C5-C6-S7-H19 60°; N1 on C2 equatorial; S7 on C6 equatorial | 6.75
- 3: H9-N1-C2-C3 65°; C5-C6-S7-H19 180°; N1 on C2 axial; S7 on C6 axial | 10.13
- 4: H9-N1-C2-C3 -177°; C5-C6-S7-H19 -55°; N1 on C2 equatorial; S7 on C6 equatorial | 15.53
- 5: H9-N1-C2-C3 60°; C5-C6-S7-H19 -29°; N1 on C2 axial; S7 on C6 axial | 17.64